## Geometry (computed, gas phase, Å, at the energy minimum)

26
C6H13BrN2O3S
O -0.075 -3.383 -1.073
H 0.022 3.258 0.119
O 1.504 0.268 1.091
H -3.430 2.270 -0.704
O -1.435 -1.666 0.103
H -2.161 3.213 1.306
H -0.096 -3.451 1.795
H 1.549 -3.185 1.157
H -2.241 1.463 1.080
H -2.365 3.447 -1.052
H 2.838 -1.495 -0.120
H 0.095 2.168 1.505
S -0.163 -2.270 -0.174
H -0.622 1.059 -1.104
C -0.368 2.326 0.534
H 0.687 -1.843 1.979
N -2.447 2.501 -0.706
C 0.585 -2.726 1.355
C -1.881 2.392 0.639
H 0.399 -0.775 -1.811
C 0.886 -0.967 -0.852
C 0.830 0.244 0.071
N -0.005 1.217 -0.322
H 2.320 -2.410 -1.576
C 2.301 -1.456 -1.061
Br 3.272 -0.199 -2.179
SMILES: CS(=O)(=O)[C@H](CBr)C(=O)NCCN

17
C7H4F3NO2
C -0.845 0.506 1.405
O 1.333 -0.838 -2.765
H -2.128 0.889 -1.713
F 1.027 -0.232 3.244
F 1.613 -1.832 1.925
H -2.698 1.335 0.702
H -1.038 0.677 2.452
C 0.142 -0.257 -2.626
N 0.645 -0.330 -0.273
O -0.570 0.019 -3.552
C -1.461 0.629 -0.905
C 1.394 -0.519 1.992
H 1.699 -0.952 -1.871
C -1.763 0.870 0.425
F 2.553 0.096 1.759
C -0.242 0.027 -1.199
C 0.339 -0.090 1.000
SMILES: O=C(O)c1cccc(C(F)(F)F)n1

16
C5H9ClO
H 2.121 0.333 -1.723
O -0.362 -1.391 -1.169
C 0.473 0.019 0.570
C -1.871 0.945 0.322
H -2.857 0.970 0.779
H -1.332 -0.933 1.223
H 0.868 1.028 0.426
H 1.142 -0.469 1.283
H -1.489 1.963 0.271
H 1.880 -1.329 -2.314
C -0.934 0.074 1.129
H -1.962 0.542 -0.685
Cl -0.841 0.711 2.811
H 2.694 -1.016 -0.759
C 0.570 -0.752 -0.732
C 1.900 -0.695 -1.434
SMILES: CC(=O)C[C@H](C)Cl

46
C15H22N4O3SSi
H -1.790 -0.403 0.967
C -0.989 -0.190 -1.050
S 0.845 -2.086 -0.992
C 0.377 -0.472 -1.670
C -0.462 4.848 -0.273
H 2.194 -3.944 1.161
C -0.193 -1.816 0.533
N -3.359 -0.518 -1.329
C -2.149 -1.111 -1.532
C -1.007 0.937 -3.000
H 0.915 0.126 -3.709
N -0.452 4.687 1.052
H 1.580 0.468 -0.109
H -0.953 5.734 -0.654
H -0.386 -1.084 -3.603
Si 0.814 -2.118 2.098
H -3.396 0.479 -1.211
H 0.205 3.399 2.521
O 1.683 2.385 -2.673
H 2.888 -0.952 1.416
H -0.769 -0.951 3.616
C 1.466 0.529 -1.187
H 0.740 -4.589 1.926
H 2.728 -0.999 3.172
N 0.711 2.659 0.663
C 2.180 -0.854 2.239
C -0.834 -0.406 0.445
C 0.050 -0.204 -3.140
H -1.941 0.667 -3.493
O -1.267 1.106 -1.572
C 1.293 1.970 -1.606
N 0.078 4.026 -1.166
H -0.203 0.370 0.874
C -0.350 -1.957 3.553
C 1.527 -3.839 2.018
H -1.181 -2.661 3.475
C 0.643 2.941 -0.638
H 1.797 0.169 2.238
H 2.100 -4.065 2.919
H 2.394 0.188 -1.645
H -0.991 -2.560 0.466
O -2.034 -2.231 -1.978
C 0.157 3.577 1.455
H 0.168 -2.158 4.492
H -0.663 1.897 -3.373
H -4.163 -0.994 -1.696
SMILES: C[Si](C)(C)[C@H]1C[C@@]2(C(N)=O)OCC[C@]2(CC(=O)c2ncncn2)S1